Bond strengths of CC(C)C1(Cl)CC(Cc2nnc(Br)c(F)c2F)NCS1 (calculated, gas phase, 298.15 K, machine-learned potential, ±3 kJ/mol):

bond	radicals formed	bond dissociation enthalpy (kJ/mol)
C-Br	CC(C)C1(Cl)CC(Cc2nn[c]c(F)c2F)NCS1 + [Br] (bromine atom)	321
C-C	CC(C)C1(Cl)C[CH]NCS1 + [CH2]c1nnc(Br)c(F)c1F	325
C-Cl	CC(C)[C]1CC(Cc2nnc(Br)c(F)c2F)NCS1 + [Cl] (chlorine atom)	326
C-C	C[CH]C (isopropyl radical) + Fc1c(Br)nnc(CC2C[C](Cl)SCN2)c1F	346
C-C	[CH3] (methyl radical) + C[CH]C1(Cl)CC(Cc2nnc(Br)c(F)c2F)NCS1	363
C-H	CC(C)C1(Cl)CC([CH]c2nnc(Br)c(F)c2F)NCS1 + [H] (hydrogen atom)	385
C-H	CC(C)C1(Cl)CC(Cc2nnc(Br)c(F)c2F)N[CH]S1 + [H] (hydrogen atom)	386
C-H	CC(C)C1(Cl)C[C](Cc2nnc(Br)c(F)c2F)NCS1 + [H] (hydrogen atom)	394
C-H	C[C](C)C1(Cl)CC(Cc2nnc(Br)c(F)c2F)NCS1 + [H] (hydrogen atom)	399
N-H	CC(C)C1(Cl)CC(Cc2nnc(Br)c(F)c2F)[N]CS1 + [H] (hydrogen atom)	403
C-H	CC(C)C1(Cl)[CH]C(Cc2nnc(Br)c(F)c2F)NCS1 + [H] (hydrogen atom)	414
C-H	[CH2]C(C)C1(Cl)CC(Cc2nnc(Br)c(F)c2F)NCS1 + [H] (hydrogen atom)	427
C-C	[CH2]C1CC(Cl)(C(C)C)SCN1 + Fc1[c]nnc(Br)c1F	442
C-F	CC(C)C1(Cl)CC(Cc2nnc(Br)[c]c2F)NCS1 + [F] (fluorine atom)	509
C-F	CC(C)C1(Cl)CC(Cc2[c]c(F)c(Br)nn2)NCS1 + [F] (fluorine atom)	512